Bonds broken and formed, computed (isolated molecules, 298.15 K, bond dissociation enthalpies in kJ/mol, machine-learned potential, ±3 kJ/mol):

C=Cc1cccc(C(=O)OCOC(C)=O)c1 + O -> CC(=O)OCOC(=O)c1cccc(O)c1 + C=C; broken C-C in C=Cc1cccc(C(=O)OCOC(C)=O)c1 486, O-H in O 496; formed C-O in CC(=O)OCOC(=O)c1cccc(O)c1 468, C-H in C=C 462; ΔH 982 - 930 = 52 kJ/mol